## Bond dissociation enthalpy by substituent (computed, gas phase, 298.15 K, machine-learned potential, ±0.02 eV)

{"substituent": "phenyl", "molecule": "FCC=C=CCc1ccccc1", "product": "FCC=C=C[CH]c1ccccc1 + [H]", "bond_dissociation_enthalpy_ev": 3.451}
{"substituent": "methyl", "molecule": "CCC=C=CCF", "product": "C[CH]C=C=CCF + [H]", "bond_dissociation_enthalpy_ev": 3.741}
{"substituent": "2-hydroxyethyl", "molecule": "OCCCC=C=CCF", "product": "OCC[CH]C=C=CCF + [H]", "bond_dissociation_enthalpy_ev": 3.770}
{"substituent": "aminomethyl", "molecule": "NCCC=C=CCF", "product": "NC[CH]C=C=CCF + [H]", "bond_dissociation_enthalpy_ev": 3.806}
{"substituent": "2-oxopropyl", "molecule": "CC(=O)CCC=C=CCF", "product": "CC(=O)C[CH]C=C=CCF + [H]", "bond_dissociation_enthalpy_ev": 3.826}
{"substituent": "H", "molecule": "CC=C=CCF", "product": "[CH2]C=C=CCF + [H]", "bond_dissociation_enthalpy_ev": 3.872}

{"substituent": "dihydroxyboryl", "molecule": "CS(=O)(=O)c1ccc(B(O)O)[nH]1", "product": "CS(=O)(=O)c1c[c]c(B(O)O)[nH]1 + [H]", "bond_dissociation_enthalpy_ev": 5.133}
{"substituent": "isopropyl", "molecule": "CC(C)c1ccc(S(C)(=O)=O)[nH]1", "product": "CC(C)c1[c]cc(S(C)(=O)=O)[nH]1 + [H]", "bond_dissociation_enthalpy_ev": 5.175}
{"substituent": "acetyl", "molecule": "CC(=O)c1ccc(S(C)(=O)=O)[nH]1", "product": "CC(=O)c1[c]cc(S(C)(=O)=O)[nH]1 + [H]", "bond_dissociation_enthalpy_ev": 5.184}
{"substituent": "H", "molecule": "CS(=O)(=O)c1ccc[nH]1", "product": "CS(=O)(=O)c1c[c]c[nH]1 + [H]", "bond_dissociation_enthalpy_ev": 5.193}
{"substituent": "formyl", "molecule": "CS(=O)(=O)c1ccc(C=O)[nH]1", "product": "CS(=O)(=O)c1c[c]c(C=O)[nH]1 + [H]", "bond_dissociation_enthalpy_ev": 5.204}
{"substituent": "methoxy", "molecule": "COc1ccc(S(C)(=O)=O)[nH]1", "product": "COc1[c]cc(S(C)(=O)=O)[nH]1 + [H]", "bond_dissociation_enthalpy_ev": 5.215}
{"substituent": "ethynyl", "molecule": "C#Cc1ccc(S(C)(=O)=O)[nH]1", "product": "C#Cc1[c]cc(S(C)(=O)=O)[nH]1 + [H]", "bond_dissociation_enthalpy_ev": 5.222}
{"substituent": "methoxycarbonyl", "molecule": "COC(=O)c1ccc(S(C)(=O)=O)[nH]1", "product": "COC(=O)c1[c]cc(S(C)(=O)=O)[nH]1 + [H]", "bond_dissociation_enthalpy_ev": 5.225}
{"substituent": "fluoro", "molecule": "CS(=O)(=O)c1ccc(F)[nH]1", "product": "CS(=O)(=O)c1c[c]c(F)[nH]1 + [H]", "bond_dissociation_enthalpy_ev": 5.270}

{"substituent": "diazomethyl", "molecule": "CN(C)CC(=O)CC=[N+]=[N-]", "product": "CN(C)C[C]=O + [CH2]C=[N+]=[N-]", "bond_dissociation_enthalpy_ev": 2.807}
{"substituent": "vinyl", "molecule": "C=CCC(=O)CN(C)C", "product": "[CH2]C=C + CN(C)C[C]=O", "bond_dissociation_enthalpy_ev": 2.922}
{"substituent": "ethynyl", "molecule": "C#CCC(=O)CN(C)C", "product": "C#C[CH2] + CN(C)C[C]=O", "bond_dissociation_enthalpy_ev": 3.043}
{"substituent": "phenyl", "molecule": "CN(C)CC(=O)Cc1ccccc1", "product": "CN(C)C[C]=O + [CH2]c1ccccc1", "bond_dissociation_enthalpy_ev": 3.084}
{"substituent": "dimethylamino", "molecule": "CN(C)CC(=O)CN(C)C", "product": "[CH2]N(C)C + CN(C)C[C]=O", "bond_dissociation_enthalpy_ev": 3.162}
{"substituent": "cyano", "molecule": "CN(C)CC(=O)CC#N", "product": "CN(C)C[C]=O + [CH2]C#N", "bond_dissociation_enthalpy_ev": 3.224}
{"substituent": "formyl", "molecule": "CN(C)CC(=O)CC=O", "product": "CN(C)C[C]=O + [CH2]C=O", "bond_dissociation_enthalpy_ev": 3.268}
{"substituent": "methylthio", "molecule": "CSCC(=O)CN(C)C", "product": "[CH2]SC + CN(C)C[C]=O", "bond_dissociation_enthalpy_ev": 3.274}
{"substituent": "amino", "molecule": "CN(C)CC(=O)CN", "product": "CN(C)C[C]=O + [CH2]N", "bond_dissociation_enthalpy_ev": 3.281}
{"substituent": "mercapto", "molecule": "CN(C)CC(=O)CS", "product": "CN(C)C[C]=O + [CH2]S", "bond_dissociation_enthalpy_ev": 3.299}
{"substituent": "methoxy", "molecule": "COCC(=O)CN(C)C", "product": "[CH2]OC + CN(C)C[C]=O", "bond_dissociation_enthalpy_ev": 3.326}
{"substituent": "acetyl", "molecule": "CC(=O)CC(=O)CN(C)C", "product": "[CH2]C(C)=O + CN(C)C[C]=O", "bond_dissociation_enthalpy_ev": 3.360}
{"substituent": "acetamido", "molecule": "CC(=O)NCC(=O)CN(C)C", "product": "[CH2]NC(C)=O + CN(C)C[C]=O", "bond_dissociation_enthalpy_ev": 3.362}
{"substituent": "nitroamino", "molecule": "CN(C)CC(=O)CN[N+](=O)[O-]", "product": "CN(C)C[C]=O + [CH2]N[N+](=O)[O-]", "bond_dissociation_enthalpy_ev": 3.364}
{"substituent": "chloro", "molecule": "CN(C)CC(=O)CCl", "product": "CN(C)C[C]=O + [CH2]Cl", "bond_dissociation_enthalpy_ev": 3.399}
{"substituent": "carboxy", "molecule": "CN(C)CC(=O)CC(=O)O", "product": "CN(C)C[C]=O + [CH2]C(=O)O", "bond_dissociation_enthalpy_ev": 3.402}
{"substituent": "nitrosooxy", "molecule": "CN(C)CC(=O)CON=O", "product": "CN(C)C[C]=O + [CH2]ON=O", "bond_dissociation_enthalpy_ev": 3.410}
{"substituent": "methoxycarbonyl", "molecule": "COC(=O)CC(=O)CN(C)C", "product": "[CH2]C(=O)OC + CN(C)C[C]=O", "bond_dissociation_enthalpy_ev": 3.421}
{"substituent": "cyclopropyl", "molecule": "CN(C)CC(=O)CC1CC1", "product": "CN(C)C[C]=O + [CH2]C1CC1", "bond_dissociation_enthalpy_ev": 3.458}
{"substituent": "carbamoyl", "molecule": "CN(C)CC(=O)CC(N)=O", "product": "CN(C)C[C]=O + [CH2]C(N)=O", "bond_dissociation_enthalpy_ev": 3.472}
{"substituent": "nitro", "molecule": "CN(C)CC(=O)C[N+](=O)[O-]", "product": "CN(C)C[C]=O + [CH2][N+](=O)[O-]", "bond_dissociation_enthalpy_ev": 3.478}
{"substituent": "bromo", "molecule": "CN(C)CC(=O)CBr", "product": "CN(C)C[C]=O + [CH2]Br", "bond_dissociation_enthalpy_ev": 3.481}
{"substituent": "fluoro", "molecule": "CN(C)CC(=O)CF", "product": "CN(C)C[C]=O + [CH2]F", "bond_dissociation_enthalpy_ev": 3.490}
{"substituent": "hydroxy", "molecule": "CN(C)CC(=O)CO", "product": "CN(C)C[C]=O + [CH2]O", "bond_dissociation_enthalpy_ev": 3.521}
{"substituent": "acetoxy", "molecule": "CC(=O)OCC(=O)CN(C)C", "product": "[CH2]OC(C)=O + CN(C)C[C]=O", "bond_dissociation_enthalpy_ev": 3.539}
{"substituent": "tert-butyl", "molecule": "CN(C)CC(=O)CC(C)(C)C", "product": "CN(C)C[C]=O + [CH2]C(C)(C)C", "bond_dissociation_enthalpy_ev": 3.559}
{"substituent": "methyl", "molecule": "CCC(=O)CN(C)C", "product": "[CH2]C + CN(C)C[C]=O", "bond_dissociation_enthalpy_ev": 3.566}
{"substituent": "trifluoromethyl", "molecule": "CN(C)CC(=O)CC(F)(F)F", "product": "CN(C)C[C]=O + [CH2]C(F)(F)F", "bond_dissociation_enthalpy_ev": 3.574}
{"substituent": "ethyl", "molecule": "CCCC(=O)CN(C)C", "product": "[CH2]CC + CN(C)C[C]=O", "bond_dissociation_enthalpy_ev": 3.578}
{"substituent": "isopropyl", "molecule": "CC(C)CC(=O)CN(C)C", "product": "[CH2]C(C)C + CN(C)C[C]=O", "bond_dissociation_enthalpy_ev": 3.593}
{"substituent": "H", "molecule": "CC(=O)CN(C)C", "product": "[CH3] + CN(C)C[C]=O", "bond_dissociation_enthalpy_ev": 3.600}
{"substituent": "aminomethyl", "molecule": "CN(C)CC(=O)CCN", "product": "CN(C)C[C]=O + [CH2]CN", "bond_dissociation_enthalpy_ev": 3.613}
{"substituent": "benzyl", "molecule": "CN(C)CC(=O)CCc1ccccc1", "product": "CN(C)C[C]=O + [CH2]Cc1ccccc1", "bond_dissociation_enthalpy_ev": 3.664}
{"substituent": "hydroxymethyl", "molecule": "CN(C)CC(=O)CCO", "product": "CN(C)C[C]=O + [CH2]CO", "bond_dissociation_enthalpy_ev": 3.678}
{"substituent": "methylsulfonyl", "molecule": "CN(C)CC(=O)CS(C)(=O)=O", "product": "CN(C)C[C]=O + [CH2]S(C)(=O)=O", "bond_dissociation_enthalpy_ev": 3.699}